Reaction thermochemistry, calculated (isolated molecules, 298.15 K, ±4 kJ/mol)

reaction	ΔH (kJ/mol)	Gibbs energy of reaction (kJ/mol)
C1=CC2C(=C1)C=CC2Oc1ccccc1 + Cl ⇌ ClC1C=C2C=CC(Oc3ccccc3)C2C1	-60	-15
C1=CC2C(=C1)C=CC2Oc1ccccc1 + BrBr ⇌ BrC1C=CC2C(Oc3ccccc3)C=CC12Br	-124	-74
C1=CC2C(=C1)C=CC2Oc1ccccc1 + ClCl ⇌ Clc1ccc(OC2C=CC3=CC=CC32)cc1 + Cl	-122	-119
C1=CC2C(=C1)C=CC2Oc1ccccc1 + O ⇌ OC1CC(Oc2ccccc2)C2C=CC=C12	-33	15
C1=CC2C(=C1)C=CC2Oc1ccccc1 + Cl ⇌ ClC12C=CC(Oc3ccccc3)C1C=CC2	-70	-25
C1=CC2C(=C1)C=CC2Oc1ccccc1 + ClCl ⇌ ClC1(Oc2ccccc2)C=CC2=CC=CC21 + Cl	-127	-123
C1=CC2C(=C1)C=CC2Oc1ccccc1 + BrBr ⇌ BrC1C=C2C=CC(Oc3ccccc3)C2C1Br	-125	-75
C1=CC2C(=C1)C=CC2c1ccccc1 + BrBr ⇌ BrC1C=CC2C(c3ccccc3)C=CC12Br	-128	-78
C1=CC2C(=C1)C=CC2c1ccccc1 + ClCl ⇌ ClC12C=CC=C1C=CC2c1ccccc1 + Cl	-117	-113
C1=CC2C(=C1)C=CC2c1ccccc1 + O[N+](=O)[O-] ⇌ O=[N+]([O-])c1cccc(C2C=CC3=CC=CC32)c1 + O	-129	-121
C1=CC2C(=C1)C=CC2c1ccccc1 + Cl ⇌ ClC12C=CC(c3ccccc3)C1C=CC2	-73	-27
C1=CC2C(=C1)C=CC2c1ccccc1 + O[N+](=O)[O-] ⇌ O=[N+]([O-])c1ccccc1C1C=CC2=CC=CC21 + O	-116	-109
C1=CC2C(=C1)C=CC2c1ccccc1 + O ⇌ OC1CC(c2ccccc2)C2C=CC=C12	-30	16
C1=CC2C(=C1)C=CC2c1ccccc1 + C=C ⇌ C1=CC2C3=CC(CCC13)C2c1ccccc1	66	127
C1=CC2C(=C1)C=CC2c1ccccc1 + [H][H] ⇌ C1=CC2C(C=CC2c2ccccc2)C1	-122	-86
C1=CC2C(=C1)C=CC2c1ccco1 + Cl ⇌ ClC1C=C2C=CC(c3ccco3)C2C1	-64	-19
C1=CC2C(=C1)C=CC2c1ccco1 + ClCl ⇌ Clc1ccoc1C1C=CC2=CC=CC21 + Cl	-112	-109
C1=CC2C(=C1)C=CC2c1ccco1 + C=C ⇌ C1=CC2C3=CC(CCC13)C2c1ccco1	49	109
C1=CC2C(=C1)C=CC2c1ccco1 + ClCl ⇌ ClC1(c2ccco2)C=CC2=CC=CC21 + Cl	-121	-118
C1=CC2C(=C1)C=CC2c1ccco1 + ClCl ⇌ Clc1ccc(C2C=CC3=CC=CC32)o1 + Cl	-112	-109
C1=CC2C(=C1)C=CC2c1ccco1 + Br ⇌ BrC1CC2=CC=CC2C1c1ccco1	-66	-21
C1=CC2C(=C1)C=CC2c1ccco1 + O ⇌ OC1CC=C2C=CC(c3ccco3)C21	-43	6